# Computed conformers (gas phase, atoms numbered as in the SMILES, hydrogens last, machine-learned potential, ±0.004 eV)

## COC(=O)[C@@H]1CCC[C@@H](CSc2cnno2)CC1

conformer: shape | energy above the lowest (eV)
- 1: C1-O2-C3-O4 1°; O2-C3-C5-C6 -146°; C8-C9-C10-S11 -65°; C9-C10-S11-C12 88°; C10-S11-C12-C13 -160° | 0.000
- 2: C1-O2-C3-O4 1°; O2-C3-C5-C6 -148°; C8-C9-C10-S11 -180°; C9-C10-S11-C12 67°; C10-S11-C12-C13 -157° | 0.004
- 3: C1-O2-C3-O4 0°; O2-C3-C5-C6 -131°; C8-C9-C10-S11 66°; C9-C10-S11-C12 -85°; C10-S11-C12-C13 152° | 0.028
- 4: C1-O2-C3-O4 1°; O2-C3-C5-C6 -153°; C8-C9-C10-S11 -57°; C9-C10-S11-C12 -176°; C10-S11-C12-C13 -2° | 0.043
- 5: C1-O2-C3-O4 1°; O2-C3-C5-C6 -154°; C8-C9-C10-S11 -58°; C9-C10-S11-C12 -176°; C10-S11-C12-C13 172° | 0.044

## COC(=O)[C@@H]1C[C@@H]2CNC[C@H]2C[C@H]1/C=N/O

- 1: C1-O2-C3-O4 1°; O2-C3-C5-C6 -87°; C12-C13-C14-N15 119°; C14-N15-O16-H34 -179°; C3 on C5 equatorial; C8 on C7 equatorial; C10 on C11 equatorial; C14 on C13 equatorial | 0.000
- 2: C1-O2-C3-O4 1°; O2-C3-C5-C6 -88°; C12-C13-C14-N15 120°; C14-N15-O16-H34 -179°; C3 on C5 equatorial; C8 on C7 equatorial; C10 on C11 equatorial; C14 on C13 equatorial | 0.001
- 3: C1-O2-C3-O4 3°; O2-C3-C5-C6 -139°; C12-C13-C14-N15 -117°; C14-N15-O16-H34 -179°; C3 on C5 equatorial; C8 on C7 equatorial; C10 on C11 equatorial; C14 on C13 equatorial | 0.021
- 4: C1-O2-C3-O4 -2°; O2-C3-C5-C6 92°; C12-C13-C14-N15 120°; C14-N15-O16-H34 -180°; C3 on C5 equatorial; C8 on C7 equatorial; C10 on C11 equatorial; C14 on C13 equatorial | 0.036
- 5: C1-O2-C3-O4 -2°; O2-C3-C5-C6 65°; C12-C13-C14-N15 -120°; C14-N15-O16-H34 -180°; C3 on C5 equatorial; C8 on C7 equatorial; C10 on C11 equatorial; C14 on C13 equatorial | 0.048

## COC(=O)[C@@H]1C[C@@H]2CNC[C@H]2C[C@H]1/C=N\O

- 1: C1-O2-C3-O4 2°; O2-C3-C5-C6 -135°; C12-C13-C14-N15 -81°; C14-N15-O16-H34 -178°; C3 on C5 equatorial; C8 on C7 equatorial; C10 on C11 equatorial; C14 on C13 equatorial | 0.000
- 2: C1-O2-C3-O4 -1°; O2-C3-C5-C6 -102°; C12-C13-C14-N15 -80°; C14-N15-O16-H34 -177°; C3 on C5 equatorial; C8 on C7 equatorial; C10 on C11 equatorial; C14 on C13 equatorial | 0.004
- 3: C1-O2-C3-O4 -1°; O2-C3-C5-C6 66°; C12-C13-C14-N15 -83°; C14-N15-O16-H34 -178°; C3 on C5 equatorial; C8 on C7 equatorial; C10 on C11 equatorial; C14 on C13 equatorial | 0.009
- 4: C1-O2-C3-O4 -1°; O2-C3-C5-C6 -75°; C12-C13-C14-N15 64°; C14-N15-O16-H34 179°; C3 on C5 equatorial; C8 on C7 equatorial; C10 on C11 equatorial; C14 on C13 equatorial | 0.026

## O/N=C\C#Cc1ncc(C(F)(F)F)nc1CC(F)(F)F

- 1: H21-O1-N2-C3 -178°; C8-C9-C10-F11 -3°; N14-C15-C16-C17 -88°; C15-C16-C17-F18 -177° | 0.000
- 2: H21-O1-N2-C3 -180°; C8-C9-C10-F11 -119°; N14-C15-C16-C17 89°; C15-C16-C17-F18 179° | 0.079
- 3: H21-O1-N2-C3 179°; C8-C9-C10-F11 -4°; N14-C15-C16-C17 -89°; C15-C16-C17-F18 61° | 0.085